## Geometry (computed, gas phase, Å, at the energy minimum)

### CO[C@@]1(N(C)C)CC[C@@H](O)C[C@@H]1/C=C/c1ccccc1C#N, C18H24N2O2

Rotational constants (GHz): 0.453, 0.171, 0.142

46
CO[C@@]1(N(C)C)CC[C@@H](O)C[C@@H]1/C=C/c1ccccc1C#N
H -2.00 3.12 0.65
H 3.77 -2.17 1.90
O 4.03 -1.31 1.56
C -4.15 -1.30 -0.33
H -2.03 1.36 0.79
C 2.90 -0.73 0.92
C 1.68 -0.72 1.83
C -1.15 -2.86 -1.86
H 1.39 -1.74 2.08
H -1.97 -1.12 0.96
C 1.74 3.36 1.96
C -3.31 -2.08 -1.20
H 0.47 2.33 -1.81
H -4.97 -2.76 -2.38
H 2.68 -1.30 0.01
H 2.77 3.38 1.60
H 1.12 3.98 1.31
C -0.43 2.14 -1.24
C -1.72 -3.57 -2.91
C -1.41 2.25 0.95
H -3.55 -4.09 -3.91
H 4.14 0.65 -0.14
H 0.51 -0.94 -0.81
C 2.11 1.39 -0.15
H -1.18 2.34 2.01
H -0.08 -2.91 -1.70
C -0.10 -0.78 0.08
C -1.33 -1.31 0.10
C 0.89 1.44 0.78
H -0.84 1.17 -1.55
N -4.82 -0.67 0.37
C 3.28 0.68 0.53
H -1.10 -4.15 -3.57
H 2.38 2.40 -0.44
C -1.92 -2.09 -0.99
C -3.10 -3.54 -3.10
C 0.48 0.01 1.20
H -1.15 2.91 -1.50
H 3.58 1.22 1.43
C -3.90 -2.80 -2.25
H 1.85 0.85 -1.06
H 1.96 -0.21 2.76
N -0.17 2.24 0.19
H -0.28 0.12 1.98
H 1.71 3.75 2.97
O 1.23 2.04 2.03

### CO[C@@]1(N(C)C)CC[C@@H](O)C[C@H]1/C=C/c1ccccc1C#N, C18H24N2O2

Rotational constants (GHz): 0.472, 0.173, 0.143

46
CO[C@@]1(N(C)C)CC[C@@H](O)C[C@H]1/C=C/c1ccccc1C#N
H 1.05 -0.68 -2.52
C 4.33 1.65 2.11
H 5.58 1.31 3.83
C -1.82 -0.91 1.69
H -1.50 2.72 -2.81
H -4.78 -0.67 -1.45
C 3.20 -0.81 2.68
H -2.23 1.14 -3.03
C 1.64 -0.63 0.75
C 0.04 -0.33 -2.33
C 4.79 0.92 3.21
H 4.56 -0.89 4.34
H -0.29 -1.55 -0.61
N -2.72 -0.64 -1.15
C -0.10 1.09 -2.87
C -2.62 -2.09 -1.25
H -0.01 1.05 -3.96
H -0.65 -0.95 -2.90
H -0.96 -1.55 1.47
C 3.32 1.15 1.30
O -1.83 0.27 0.91
C -1.70 1.58 -0.99
C 2.62 -2.08 3.01
C 4.22 -0.31 3.49
C -1.66 0.13 -0.50
H 0.89 1.20 0.04
H -4.18 0.82 -0.71
C 0.80 0.12 0.03
C -1.45 1.68 -2.49
H 4.78 2.60 1.87
H -2.66 -2.61 -0.29
H 1.52 -1.71 0.76
O 0.97 1.87 -2.34
H -3.46 -2.43 -1.85
H 0.91 2.75 -2.72
N 2.14 -3.11 3.26
H -4.33 -0.64 0.26
C -4.06 -0.26 -0.73
H 3.00 1.70 0.43
C 2.72 -0.09 1.58
H -1.71 -2.39 -1.77
H -2.74 -1.49 1.55
H -2.65 2.03 -0.72
H -1.75 -0.60 2.73
C -0.28 -0.48 -0.83
H -0.94 2.13 -0.45

### CO[C@@]1(N(C)C)CNCS[C@]1(C)O, C8H18N2O2S

Rotational constants (GHz): 0.954, 0.703, 0.605

31
CO[C@@]1(N(C)C)CNCS[C@]1(C)O
C -1.32 1.21 1.46
C 0.25 0.77 -1.14
H -1.36 -1.13 -2.37
C 2.42 1.45 0.51
H 1.01 -1.40 1.51
H 3.12 0.98 -0.19
C 0.01 -0.34 -0.06
H -2.27 -1.56 -0.92
H -2.35 1.28 1.81
H -2.63 -1.01 1.88
H -0.67 1.25 2.34
H 1.37 0.87 2.13
N -1.21 -0.04 0.72
H 2.93 2.25 1.03
H -1.35 -2.81 -1.79
H 1.16 1.06 -3.03
H 1.99 -1.12 0.09
C 1.28 -0.65 0.77
C -1.59 -1.13 1.61
H -1.64 0.97 -1.01
S 1.10 2.27 -0.44
C -1.37 -1.76 -1.49
H 0.67 -0.62 -2.75
C 1.11 0.27 -2.29
H -1.46 -2.10 1.13
O -0.97 1.21 -1.67
H -1.00 -1.13 2.54
H -1.10 2.07 0.84
O -0.20 -1.59 -0.70
H 2.11 0.02 -1.96
N 1.95 0.45 1.43